Isomers, computed (gas phase, 298.15 K)

**C5H12FNSi (±0.18 kcal/mol)**

| isomer | ΔH relative to the lowest isomer listed (kcal/mol) |
| --- | --- |
| CN(/C=C\CF)C[SiH3] | 3.6 |
| CN(/C=C/CF)C[SiH3] | 0.0 |

**C9H10N2O3 (±0.6 kcal/mol)**

| isomer | ΔH relative to the lowest isomer listed (kcal/mol) |
| --- | --- |
| N/C=C(\O)Cc1ccc([N+](=O)[O-])cc1 | 80.8 |
| CC(=O)NCc1ccc([N+](=O)[O-])cc1 | 60.6 |
| CC(=O)NC[C@](O)(C#N)c1ccco1 | 24.7 |
| COC(=O)c1cc(C(C)=O)nc(C)n1 | 8.0 |
| COC(=O)CC(=O)Nc1cccnc1 | 0.7 |
| CC(=O)Nc1cncc(OC(C)=O)c1 | 0.0 |